# Conformers (computed, isolated molecules, atoms numbered as in the SMILES, hydrogens last, ±0.4 kJ/mol)

## C/N=C(\CCC(C)=O)c1ccc(N)cc1

conformer	shape	ΔE (kJ/mol)
1	N2-C3-C4-C5 97°; C3-C4-C5-C6 177°; C4-C5-C6-C7 175°; N2-C3-C9-C10 -1°; C11-C12-N13-H28 157°	0.00
2	N2-C3-C4-C5 98°; C3-C4-C5-C6 175°; C4-C5-C6-C7 -179°; N2-C3-C9-C10 175°; C11-C12-N13-H28 -157°	0.14
3	N2-C3-C4-C5 97°; C3-C4-C5-C6 178°; C4-C5-C6-C7 180°; N2-C3-C9-C10 -3°; C11-C12-N13-H28 -26°	0.42
4	N2-C3-C4-C5 111°; C3-C4-C5-C6 -59°; C4-C5-C6-C7 113°; N2-C3-C9-C10 163°; C11-C12-N13-H28 -157°	0.80
5	N2-C3-C4-C5 93°; C3-C4-C5-C6 97°; C4-C5-C6-C7 -148°; N2-C3-C9-C10 170°; C11-C12-N13-H28 -155°	5.18

## C/N=C(/CCCO)C1CC1

conformer	shape	ΔE (kJ/mol)
1	N2-C3-C4-C5 -18°; C3-C4-C5-C6 77°; C4-C5-C6-O7 -83°; C5-C6-O7-H20 33°; N2-C3-C8-C9 126°; hydrogen bond O7-H···N2 1.83 Å	0.00
2	N2-C3-C4-C5 -96°; C3-C4-C5-C6 52°; C4-C5-C6-O7 49°; C5-C6-O7-H20 -71°; N2-C3-C8-C9 -137°; hydrogen bond O7-H···N2 2.12 Å	6.19
3	N2-C3-C4-C5 -90°; C3-C4-C5-C6 80°; C4-C5-C6-O7 -67°; C5-C6-O7-H20 60°; N2-C3-C8-C9 158°; hydrogen bond O7-H···N2 1.99 Å	9.31
4	N2-C3-C4-C5 -95°; C3-C4-C5-C6 69°; C4-C5-C6-O7 -178°; C5-C6-O7-H20 -63°; N2-C3-C8-C9 -119°	16.05
5	N2-C3-C4-C5 36°; C3-C4-C5-C6 64°; C4-C5-C6-O7 56°; C5-C6-O7-H20 65°; N2-C3-C8-C9 -128°	17.66

## C/N=C(\CCCO)C1CC1

conformer	shape	ΔE (kJ/mol)
1	N2-C3-C4-C5 114°; C3-C4-C5-C6 -62°; C4-C5-C6-O7 -63°; C5-C6-O7-H20 -180°; N2-C3-C8-C9 -49°	0.00
2	N2-C3-C4-C5 104°; C3-C4-C5-C6 -65°; C4-C5-C6-O7 -65°; C5-C6-O7-H20 79°; N2-C3-C8-C9 24°	2.93
3	N2-C3-C4-C5 102°; C3-C4-C5-C6 176°; C4-C5-C6-O7 -63°; C5-C6-O7-H20 179°; N2-C3-C8-C9 -36°	3.52
4	N2-C3-C4-C5 102°; C3-C4-C5-C6 180°; C4-C5-C6-O7 63°; C5-C6-O7-H20 179°; N2-C3-C8-C9 -42°	3.55
5	N2-C3-C4-C5 -101°; C3-C4-C5-C6 -178°; C4-C5-C6-O7 64°; C5-C6-O7-H20 -74°; N2-C3-C8-C9 -33°	5.88

## C/N=C(/CCCO)C1CCC1

conformer	shape	ΔE (kJ/mol)
1	N2-C3-C4-C5 -87°; C3-C4-C5-C6 51°; C4-C5-C6-O7 49°; C5-C6-O7-H21 -73°; N2-C3-C8-C9 172°; hydrogen bond O7-H···N2 2.04 Å	0.00
2	N2-C3-C4-C5 -13°; C3-C4-C5-C6 75°; C4-C5-C6-O7 -84°; C5-C6-O7-H21 34°; N2-C3-C8-C9 -61°; hydrogen bond O7-H···N2 1.84 Å	1.82
3	N2-C3-C4-C5 -9°; C3-C4-C5-C6 71°; C4-C5-C6-O7 -87°; C5-C6-O7-H21 37°; N2-C3-C8-C9 -162°; hydrogen bond O7-H···N2 1.84 Å	2.97
4	N2-C3-C4-C5 97°; C3-C4-C5-C6 -81°; C4-C5-C6-O7 65°; C5-C6-O7-H21 -60°; N2-C3-C8-C9 -162°; hydrogen bond O7-H···N2 2.05 Å	6.01
5	N2-C3-C4-C5 -11°; C3-C4-C5-C6 72°; C4-C5-C6-O7 -86°; C5-C6-O7-H21 36°; N2-C3-C8-C9 82°; hydrogen bond O7-H···N2 1.84 Å	7.98

## C/N=C(\CCCO)C1CCC1

conformer	shape	ΔE (kJ/mol)
1	N2-C3-C4-C5 -117°; C3-C4-C5-C6 64°; C4-C5-C6-O7 62°; C5-C6-O7-H21 179°; N2-C3-C8-C9 75°	0.00
2	N2-C3-C4-C5 109°; C3-C4-C5-C6 -59°; C4-C5-C6-O7 74°; C5-C6-O7-H21 -69°; N2-C3-C8-C9 113°	0.95
3	N2-C3-C4-C5 115°; C3-C4-C5-C6 -64°; C4-C5-C6-O7 -61°; C5-C6-O7-H21 -67°; N2-C3-C8-C9 27°	1.11
4	N2-C3-C4-C5 91°; C3-C4-C5-C6 -179°; C4-C5-C6-O7 63°; C5-C6-O7-H21 -179°; N2-C3-C8-C9 -1°	2.86
5	N2-C3-C4-C5 -91°; C3-C4-C5-C6 179°; C4-C5-C6-O7 63°; C5-C6-O7-H21 179°; N2-C3-C8-C9 107°	3.14

## C/N=C(/CCCO)NC(C)=O

conformer	shape	ΔE (kJ/mol)
1	N2-C3-C4-C5 93°; C3-C4-C5-C6 -49°; C4-C5-C6-O7 -51°; C5-C6-O7-H21 73°; N2-C3-N8-C9 -176°; hydrogen bond O7-H···N2 2.11 Å	0.00
2	N2-C3-C4-C5 101°; C3-C4-C5-C6 -78°; C4-C5-C6-O7 65°; C5-C6-O7-H21 -64°; N2-C3-N8-C9 177°; hydrogen bond O7-H···N2 2.12 Å	4.96
3	N2-C3-C4-C5 8°; C3-C4-C5-C6 -85°; C4-C5-C6-O7 63°; C5-C6-O7-H21 8°; N2-C3-N8-C9 175°; hydrogen bond O7-H···N2 1.91 Å	5.59
4	N2-C3-C4-C5 103°; C3-C4-C5-C6 179°; C4-C5-C6-O7 59°; C5-C6-O7-H21 61°; N2-C3-N8-C9 176°	13.64
5	N2-C3-C4-C5 105°; C3-C4-C5-C6 -47°; C4-C5-C6-O7 76°; C5-C6-O7-H21 65°; N2-C3-N8-C9 175°	14.33